Reaction energies (calculated, gas phase, 298.15 K, from a machine-learned potential, ±0.6 kcal/mol):

| reaction | type | heat of reaction (kcal/mol) | Gibbs energy of reaction (kcal/mol) |
| --- | --- | --- | --- |
| CC(=O)ONC(=O)O + N (ammonia) = CC(=O)ONC(N)=O + O (water) | reverse of the hydrolysis of the C(=O)-N bond | -2.1 | -2.5 |
| CC (ethane) + NC(=O)NOC=O = CC(=O)ONC(N)=O + C (methane) | reverse of the exchange of groups with methane | -10.8 | -10.6 |
| NC(=O)NOC(=O)CCl + Cl (hydrogen chloride) = CC(=O)ONC(N)=O + ClCl (chlorine) | reverse of the chlorination of a saturated carbon | 22.4 | 21.8 |
| CC(=O)ON + NC(=O)O = CC(=O)ONC(N)=O + O (water) | reverse of the hydrolysis of the C(=O)-N bond | 1.1 | 2.7 |